**Bond dissociation enthalpies (calculated, gas phase, 298.15 K, from a machine-learned potential, ±0.5 kcal/mol)**

**CCNCc1ccccc1**

bond  radicals formed                          bond dissociation enthalpy (kcal/mol)
C-H   CCNCc1cc[c]cc1 + hydrogen atom, [H]      112.7
C-H   CCNCc1[c]cccc1 + hydrogen atom, [H]      112.4
C-H   CCNCc1c[c]ccc1 + hydrogen atom, [H]      112.2
C-H   [CH2]CNCc1ccccc1 + hydrogen atom, [H]    101.5
C-C   [CH2]NCC + phenyl radical, [c]1ccccc1    94.9
N-H   CC[N]Cc1ccccc1 + hydrogen atom, [H]      94.6
C-H   C[CH]NCc1ccccc1 + hydrogen atom, [H]     91.9
C-N   ethyl radical, [CH2]C + [NH]Cc1ccccc1    82.9
C-C   methyl radical, [CH3] + [CH2]NCc1ccccc1  82.5
C-H   CCN[CH]c1ccccc1 + hydrogen atom, [H]     80.4
C-N   CC[NH] + benzyl radical, [CH2]c1ccccc1   70.3

**CN(C)CNCBr**

bond  radicals formed                      bond dissociation enthalpy (kcal/mol)
N-H   CN(C)C[N]CBr + hydrogen atom, [H]    100.1
C-H   CN(C)CN[CH]Br + hydrogen atom, [H]   97.0
C-H   [CH2]N(C)CNCBr + hydrogen atom, [H]  92.7
C-H   CN(C)[CH]NCBr + hydrogen atom, [H]   91.9
C-N   CN(C)C[NH] + [CH2]Br                 88.3
C-N   [CH2]N(C)C + [NH]CBr                 82.2
C-N   methyl radical, [CH3] + C[N]CNCBr    79.5
C-N   C[N]C + [CH2]NCBr                    76.2
C-Br  [CH2]NCN(C)C + bromine atom, [Br]    68.7